Bonds broken and formed (calculated, gas phase, 298.15 K, bond dissociation enthalpies in kJ/mol, ±2 kJ/mol)

COCCC(F)N=O + hydrogen bromide, Br -> COCBr + CC(F)N=O: ΔH 10 kJ/mol
  broken: C-C in COCCC(F)N=O 359, Br-H in hydrogen bromide, Br 365
  formed: C-Br in COCBr 290, C-H in CC(F)N=O 424